Computed vibrations (gas phase, harmonic)

C#C[C@@H]1C[C@@H](C[C@@H](O)COc2cnsn2)CSC[C@H]1C(N)=O, C14H19N3O3S2

Harmonic vibrations (cm^-1): 15, 23, 37, 42, 57, 81, 86, 103, 118, 126, 156, 166, 180, 197, 217, 257, 270, 298, 303, 317, 332, 336, 354, 408, 429, 439, 465, 476, 511, 519, 522, 558, 571, 594, 616, 644, 662, 667, 686, 692, 700, 748, 753, 759, 797, 810, 832, 862, 873, 880, 881, 896, 909, 954, 969, 998, 1019, 1045, 1053, 1075, 1088, 1109, 1130, 1132, 1150, 1162, 1198, 1200, 1226, 1230, 1251, 1258, 1273, 1286, 1291, 1302, 1334, 1344, 1350, 1359, 1370, 1380, 1387, 1400, 1400, 1407, 1411, 1439, 1451, 1475, 1487, 1490, 1502, 1512, 1567, 1637, 1751, 2166, 3017, 3028, 3034, 3039, 3048, 3061, 3062, 3071, 3073, 3084, 3090, 3095, 3110, 3120, 3232, 3454, 3521, 3673, 3818
Zero-point energy: 861 kJ/mol
Entropy at 298.15 K (vibrations below 60 cm^-1 counted as 60): 645.5 J/(mol K)
Rotational constants (GHz): 0.379, 0.144, 0.130

C#C[C@@H]1C[C@@](CC)(OC(F)(F)F)[C@H](CC)C[C@H](O)CS1, C14H21F3O2S

Harmonic vibrations (cm^-1): 42, 55, 73, 78, 90, 108, 117, 123, 148, 168, 189, 202, 209, 224, 245, 254, 267, 271, 298, 300, 333, 346, 369, 376, 406, 417, 432, 450, 470, 476, 497, 544, 571, 598, 635, 648, 652, 658, 689, 717, 726, 785, 790, 806, 808, 838, 885, 909, 941, 957, 984, 999, 1009, 1029, 1045, 1070, 1074, 1086, 1103, 1114, 1131, 1151, 1165, 1192, 1197, 1205, 1232, 1241, 1255, 1265, 1271, 1295, 1308, 1318, 1327, 1331, 1341, 1356, 1376, 1390, 1393, 1396, 1417, 1422, 1424, 1431, 1459, 1472, 1492, 1499, 1504, 1511, 1514, 1518, 1522, 2174, 3033, 3037, 3050, 3053, 3054, 3058, 3066, 3070, 3083, 3091, 3097, 3100, 3104, 3111, 3116, 3118, 3119, 3121, 3140, 3464, 3784
Zero-point energy: 886 kJ/mol
Entropy at 298.15 K (vibrations below 60 cm^-1 counted as 60): 616.6 J/(mol K)
Rotational constants (GHz): 0.349, 0.298, 0.222

C#C[C@@H]1C[C@](CC)(OC(F)(F)F)[C@@H](CC)C[C@@H](O)CS1, C14H21F3O2S

Harmonic vibrations (cm^-1): 43, 48, 62, 73, 90, 99, 108, 129, 146, 160, 190, 201, 208, 226, 235, 250, 256, 292, 305, 312, 327, 333, 372, 392, 413, 430, 440, 448, 459, 490, 525, 550, 578, 621, 630, 652, 662, 667, 694, 712, 732, 752, 777, 797, 829, 857, 864, 900, 908, 970, 994, 1002, 1009, 1023, 1052, 1069, 1077, 1089, 1107, 1121, 1132, 1148, 1164, 1177, 1196, 1200, 1233, 1235, 1248, 1255, 1291, 1304, 1310, 1316, 1325, 1334, 1343, 1363, 1378, 1389, 1398, 1409, 1416, 1424, 1426, 1433, 1459, 1488, 1492, 1504, 1506, 1513, 1515, 1524, 1527, 2174, 3028, 3038, 3044, 3047, 3064, 3068, 3074, 3080, 3084, 3088, 3096, 3113, 3116, 3119, 3120, 3126, 3130, 3137, 3155, 3461, 3758
Zero-point energy: 887 kJ/mol
Entropy at 298.15 K (vibrations below 60 cm^-1 counted as 60): 619.2 J/(mol K)
Rotational constants (GHz): 0.369, 0.265, 0.211

C#C[C@@H]1C[C@@H](CCNC)[C@@H]2CCCN[C@@]12Br, C13H21BrN2

Harmonic vibrations (cm^-1): 43, 53, 66, 86, 100, 122, 140, 147, 165, 182, 211, 250, 253, 260, 289, 332, 350, 382, 419, 453, 482, 505, 506, 524, 581, 614, 638, 644, 660, 767, 786, 807, 816, 852, 876, 912, 932, 952, 975, 990, 992, 1057, 1063, 1074, 1086, 1114, 1123, 1131, 1134, 1149, 1167, 1176, 1194, 1204, 1215, 1225, 1249, 1284, 1294, 1304, 1306, 1316, 1324, 1332, 1351, 1359, 1372, 1384, 1388, 1402, 1415, 1425, 1461, 1486, 1489, 1491, 1494, 1499, 1502, 1505, 1514, 1521, 1527, 2176, 2932, 2969, 2975, 3007, 3010, 3027, 3038, 3043, 3046, 3052, 3066, 3070, 3075, 3089, 3097, 3101, 3124, 3126, 3463, 3515, 3539
Zero-point energy: 854 kJ/mol
Entropy at 298.15 K (vibrations below 60 cm^-1 counted as 60): 551.2 J/(mol K)
Rotational constants (GHz): 0.597, 0.246, 0.214

C#C[C@@H]1C[C@@H](CO)CC[C@@H]1/C(=N/c1ccccn1)SC, C16H20N2OS

Harmonic vibrations (cm^-1): 26, 34, 46, 69, 81, 86, 95, 98, 125, 141, 177, 200, 216, 234, 240, 251, 264, 268, 310, 331, 388, 410, 414, 440, 455, 499, 548, 566, 598, 616, 640, 649, 650, 664, 690, 729, 751, 764, 788, 808, 819, 878, 889, 894, 904, 921, 967, 974, 981, 986, 998, 1004, 1005, 1022, 1053, 1066, 1085, 1098, 1116, 1118, 1130, 1137, 1161, 1182, 1229, 1240, 1268, 1270, 1282, 1288, 1303, 1318, 1332, 1339, 1340, 1357, 1368, 1382, 1400, 1407, 1417, 1424, 1458, 1472, 1488, 1490, 1493, 1502, 1504, 1509, 1611, 1632, 1701, 2169, 3000, 3001, 3010, 3020, 3039, 3051, 3056, 3060, 3063, 3089, 3094, 3102, 3151, 3163, 3173, 3189, 3206, 3215, 3461, 3855
Zero-point energy: 872 kJ/mol
Entropy at 298.15 K (vibrations below 60 cm^-1 counted as 60): 609.7 J/(mol K)
Rotational constants (GHz): 0.730, 0.153, 0.152

C#C[C@@H]1C[C@@H](CO)CC[C@H]1/C(=N\c1ccccn1)SC, C16H20N2OS

Harmonic vibrations (cm^-1): 16, 27, 40, 64, 66, 87, 94, 103, 120, 150, 170, 179, 190, 207, 229, 244, 270, 298, 326, 347, 375, 406, 418, 469, 486, 506, 514, 542, 557, 576, 616, 642, 645, 648, 654, 709, 751, 754, 810, 840, 848, 860, 893, 914, 918, 961, 980, 981, 983, 989, 998, 1006, 1007, 1062, 1068, 1069, 1081, 1100, 1116, 1122, 1129, 1160, 1165, 1192, 1209, 1245, 1260, 1271, 1277, 1294, 1302, 1314, 1321, 1343, 1354, 1363, 1372, 1376, 1381, 1393, 1402, 1421, 1462, 1462, 1478, 1493, 1499, 1504, 1507, 1514, 1608, 1638, 1663, 2171, 3007, 3011, 3024, 3036, 3048, 3050, 3060, 3077, 3083, 3094, 3104, 3106, 3161, 3164, 3171, 3191, 3211, 3217, 3464, 3844
Zero-point energy: 872 kJ/mol
Entropy at 298.15 K (vibrations below 60 cm^-1 counted as 60): 614.2 J/(mol K)
Rotational constants (GHz): 0.466, 0.198, 0.177